**Conformers (calculated, gas phase, atoms numbered as in the SMILES, hydrogens last, ±0.4 kJ/mol)**

CC(=O)O/C(O)=C\C(=O)CC#N:

conformer: shape | ΔE (kJ/mol)
1: C1-C2-O4-C5 173°; C2-O4-C5-O6 30°; O4-C5-O6-H16 -26°; C5-C7-C8-O9 -176°; C7-C8-C10-C11 64°; hydrogen bond O6-H···O3 1.74 Å | 0.00
2: C1-C2-O4-C5 -178°; C2-O4-C5-O6 2°; O4-C5-O6-H16 -2°; C5-C7-C8-O9 0°; C7-C8-C10-C11 33°; hydrogen bond O6-H···O3 1.70 Å | 6.79
3: C1-C2-O4-C5 -180°; C2-O4-C5-O6 10°; O4-C5-O6-H16 -9°; C5-C7-C8-O9 1°; C7-C8-C10-C11 -179°; hydrogen bond O6-H···O3 1.70 Å | 10.11

O=[N+]([O-])[C@H]1CC[C@H](Cc2ccccc2)C1:

1: O1-N2-C4-C5 -66°; C6-C7-C8-C9 64°; C7-C8-C9-C10 -102° | 0.00
2: O1-N2-C4-C5 -51°; C6-C7-C8-C9 -178°; C7-C8-C9-C10 -74° | 0.49
3: O1-N2-C4-C5 -66°; C6-C7-C8-C9 -60°; C7-C8-C9-C10 -91° | 1.59
4: O1-N2-C4-C5 -50°; C6-C7-C8-C9 -178°; C7-C8-C9-C10 -74° | 2.88
5: O1-N2-C4-C5 -50°; C6-C7-C8-C9 63°; C7-C8-C9-C10 -105° | 2.96

O=[N+]([O-])[C@H]1CC[C@@H](Cc2ccccc2)C1:

1: O1-N2-C4-C5 -55°; C6-C7-C8-C9 -179°; C7-C8-C9-C10 -100° | 0.00
2: O1-N2-C4-C5 -50°; C6-C7-C8-C9 -64°; C7-C8-C9-C10 -80° | 0.11
3: O1-N2-C4-C5 -62°; C6-C7-C8-C9 -63°; C7-C8-C9-C10 -73° | 3.27
4: O1-N2-C4-C5 -49°; C6-C7-C8-C9 59°; C7-C8-C9-C10 -87° | 3.50

CO[C@](O)(CBr)c1ccc(C)cc1:

1: C1-O2-C3-O4 -56°; O2-C3-O4-H17 -68°; O2-C3-C5-Br6 67°; O2-C3-C7-C8 -143° | 0.00
2: C1-O2-C3-O4 63°; O2-C3-O4-H17 69°; O2-C3-C5-Br6 -55°; O2-C3-C7-C8 20° | 9.95
3: C1-O2-C3-O4 -60°; O2-C3-O4-H17 -65°; O2-C3-C5-Br6 178°; O2-C3-C7-C8 -139° | 10.37
4: C1-O2-C3-O4 -55°; O2-C3-O4-H17 91°; O2-C3-C5-Br6 -177°; O2-C3-C7-C8 -151° | 15.56
5: C1-O2-C3-O4 58°; O2-C3-O4-H17 69°; O2-C3-C5-Br6 -175°; O2-C3-C7-C8 -148° | 17.81